**Reaction thermochemistry (calculated, isolated molecules, 298.15 K, ±0.8 kcal/mol)**

{"reaction": "CC(=O)Nc1cccnc1[N+](=O)[O-] + chlorine, ClCl -> CC(=O)Nc1ccc(Cl)nc1[N+](=O)[O-] + hydrogen chloride, Cl", "type": "chlorination of the aromatic ring", "reaction_enthalpy_kcal_per_mol": -29.2, "delta_g_kcal_per_mol": -28.5}
{"reaction": "CC(=O)Nc1cccnc1[N+](=O)[O-] + nitric acid, O[N+](=O)[O-] -> CC(=O)Nc1c([N+](=O)[O-])ccnc1[N+](=O)[O-] + water, O", "type": "nitration of the aromatic ring with nitric acid", "reaction_enthalpy_kcal_per_mol": -20.4, "delta_g_kcal_per_mol": -18.3}
{"reaction": "CC(=O)Nc1cccnc1[N+](=O)[O-] + water, O -> acetic acid, CC(=O)O + Nc1cccnc1[N+](=O)[O-]", "type": "hydrolysis of the C(=O)-N bond", "reaction_enthalpy_kcal_per_mol": 0.2, "delta_g_kcal_per_mol": -1.2}
{"reaction": "CC(=O)Nc1cccnc1[N+](=O)[O-] + chlorine, ClCl -> CC(=O)Nc1cc(Cl)cnc1[N+](=O)[O-] + hydrogen chloride, Cl", "type": "chlorination of the aromatic ring", "reaction_enthalpy_kcal_per_mol": -27.7, "delta_g_kcal_per_mol": -27.3}